Isomers of C13H15ClO (calculated, isolated molecules, 298.15 K, ±0.7 kcal/mol):

isomer: enthalpy above the lowest of these (kcal/mol)
O=C[C@H]1CC[C@H](c2ccc(Cl)cc2)CC1: 7.3
CC(=O)[C@@H]1CC[C@H](c2ccc(Cl)cc2)C1: 4.8
O=C1CC[C@@H](Cl)C[C@@H]1Cc1ccccc1: 0.0